## Calculated tautomeric equilibria (isolated molecules, 298.15 K, ±4 kJ/mol)

tautomer A	tautomer B	ΔH (A to B) (kJ/mol)	ΔG (A to B) (kJ/mol)	B at equilibrium (%)
O=C(NCc1ccncc1)c1nn[nH]n1	O=C(NCc1ccncc1)c1nnn[nH]1	-9.5	-9.5	98
O=C(NCc1ccncc1)c1nn[nH]n1	OC(=NCc1ccncc1)c1nn[nH]n1	54.3	54.0	<1
O=C(NCc1ccncc1)c1nn[nH]n1	OC(=NCc1ccncc1)c1nnn[nH]1	47.2	47.7	<1
O=C(NCc1ccncc1C(F)(F)F)c1ncncc1F	OC(=NCc1ccncc1C(F)(F)F)c1ncncc1F	46.4	45.7	<1
O=C(NCc1cnccn1)C1CCCc2ccccc2C1	OC(=NCc1cnccn1)C1CCCc2ccccc2C1	49.0	53.0	<1
O=C(NCc1cnccn1)C1CCCc2ccccc2C1	OC(NCc1cnccn1)=C1CCCc2ccccc2C1	99.7	103.1	<1
O=C(Nc1[nH]cc2ccccc12)c1cnc2ncnnc2c1	O=C(N=C1NC=C2CC=CC=C21)c1cnc2ncnnc2c1	76.8	75.4	<1
O=C(Nc1[nH]cc2ccccc12)c1cnc2ncnnc2c1	O=C(N=C1N=CC2=C1CCC=C2)c1cnc2ncnnc2c1	148.2	146.0	<1
O=C(Nc1[nH]cc2ccccc12)c1cnc2ncnnc2c1	O=C(NC1=NC=C2C=CC=CC21)c1cnc2ncnnc2c1	117.5	117.0	<1
O=C(Nc1[nH]cc2ccccc12)c1cnc2ncnnc2c1	OC(=NC1=C2C=CCC=C2C=N1)c1cnc2ncnnc2c1	101.2	101.5	<1